Vibrations of CC(=O)[C@H]1CC[C@H](c2ccc(N)cc2)C1, C13H17NO, computed (gas phase, harmonic)

Harmonic vibrations (cm^-1): 28, 43, 59, 61, 92, 132, 161, 212, 263, 266, 284, 302, 365, 387, 398, 417, 498, 534, 557, 582, 598, 646, 652, 678, 738, 757, 814, 829, 835, 842, 866, 913, 938, 947, 960, 971, 976, 987, 1013, 1027, 1033, 1090, 1107, 1115, 1144, 1172, 1188, 1199, 1202, 1226, 1255, 1268, 1301, 1301, 1308, 1338, 1343, 1350, 1355, 1380, 1401, 1402, 1473, 1474, 1486, 1489, 1494, 1511, 1560, 1633, 1657, 1675, 1769, 3031, 3040, 3042, 3046, 3063, 3072, 3093, 3102, 3113, 3122, 3162, 3162, 3165, 3179, 3182, 3564, 3665
Zero-point energy: 173.2 kcal/mol
Entropy at 298.15 K (vibrations below 60 cm^-1 counted as 60): 503.7 J/(mol K)
Rotational constants (GHz): 1.595, 0.261, 0.251